Bond dissociation enthalpies of [N-]=[N+]=Cc1ccco1, computed (isolated molecules, 298.15 K, machine-learned potential, ±0.02 eV)

{"bond": "C-H", "radicals_formed": "[N-]=[N+]=Cc1cc[c]o1 + [H]", "bond_dissociation_enthalpy_ev": 5.230}
{"bond": "C-H", "radicals_formed": "[N-]=[N+]=Cc1[c]cco1 + [H]", "bond_dissociation_enthalpy_ev": 5.225}
{"bond": "C-H", "radicals_formed": "[N-]=[N+]=Cc1c[c]co1 + [H]", "bond_dissociation_enthalpy_ev": 5.199}
{"bond": "C-C", "radicals_formed": "[CH]=[N+]=[N-] + [c]1ccco1", "bond_dissociation_enthalpy_ev": 4.796}
{"bond": "C-H", "radicals_formed": "[N-]=[N+]=[C]c1ccco1 + [H]", "bond_dissociation_enthalpy_ev": 3.837}